# Computed geometry (gas phase, Å, at the energy minimum)

44
C16H22F3NOS
H 0.538 1.661 0.455
C -0.824 -0.032 -1.622
H -1.224 1.427 -3.856
H 4.093 -0.413 -2.830
H 3.073 -2.687 0.259
H 0.162 0.804 -4.757
C -1.919 0.992 2.688
C 3.641 -1.990 -0.355
C -3.607 2.342 3.623
H 3.768 -1.058 0.209
H -2.224 -2.307 0.304
S -0.534 0.797 3.830
C 0.720 1.234 2.575
C -0.632 0.536 -4.061
H -0.507 -1.036 1.608
H -2.663 0.229 2.895
H -1.281 -0.185 -4.559
C -0.307 -0.578 -0.450
F -3.333 1.930 4.864
H 3.442 -1.826 -3.679
H -3.078 -0.801 -0.023
H -0.317 2.790 1.515
C 1.202 -0.606 -2.787
F -4.622 1.576 3.190
H 1.300 0.344 2.336
C 1.740 -1.183 -1.626
C -2.416 -1.304 0.683
N 2.992 -1.784 -1.633
H 4.809 -2.019 -2.595
H 4.620 -2.428 -0.527
H 1.385 1.987 2.988
H 1.345 -1.555 0.467
C -1.101 -0.539 0.836
H -2.945 -1.403 1.630
C 3.875 -1.484 -2.741
C -0.070 -0.042 -2.792
O -2.550 2.291 2.807
C -0.055 1.743 1.365
C -1.338 0.918 1.280
H 1.771 -0.591 -3.705
C 0.964 -1.143 -0.455
H -2.051 1.382 0.595
F -4.033 3.591 3.680
H -1.809 0.418 -1.628

Structure: Cc1cc([C@H](C)[C@@H]2CCS[C@H]2OC(F)(F)F)cc(N(C)C)c1

44
C16H22F3NOS
N 2.891 -2.396 0.325
H 0.445 4.486 1.043
C 3.738 -3.306 -0.416
H 0.207 2.162 1.644
C 1.891 -1.734 -0.377
C -2.383 2.464 0.947
H 3.475 -3.296 2.095
F -3.316 1.635 4.213
C -0.171 -0.436 -0.399
F -3.988 3.313 3.038
H -0.865 0.188 -2.342
H 4.319 -2.769 -1.164
C 0.814 -1.129 0.294
H -1.161 -0.009 1.423
C -3.520 2.065 2.980
C 0.953 -0.935 -2.478
H 4.438 -3.770 0.273
C 0.008 2.390 0.596
C -0.202 3.885 0.410
H 2.457 -1.884 2.312
C 2.613 -2.769 1.697
O -2.371 1.960 2.304
H 2.730 -2.098 -2.334
C -1.315 0.197 0.362
C -2.655 -0.407 -0.059
C -0.097 -0.339 -1.788
H 0.061 -0.709 -4.421
C 1.048 -0.816 -3.974
H -2.625 -1.491 0.034
H -2.879 -0.168 -1.100
H -3.471 -0.037 0.561
H 3.168 -4.094 -0.923
C -1.296 1.718 0.177
S -1.942 4.213 0.862
H -3.378 2.322 0.532
H 0.729 -1.199 1.368
H 1.637 0.057 -4.257
F -4.500 1.322 2.440
H 1.527 -1.692 -4.409
H -0.053 4.177 -0.628
H 1.732 -3.414 1.791
H -1.473 1.944 -0.880
C 1.932 -1.632 -1.775
H 0.848 2.031 0.003

Structure: Cc1cc([C@H](C)[C@@H]2CCS[C@@H]2OC(F)(F)F)cc(N(C)C)c1

46
C15H24N4O3
H 2.291 -0.648 -3.323
O 0.367 1.668 0.939
H -2.935 -3.049 0.191
C -0.707 0.385 -0.760
C 1.349 -0.309 -2.889
C 1.164 1.661 2.006
N 3.429 5.188 2.393
C -0.575 -1.020 -1.383
C 1.872 -1.390 -0.700
C -2.671 -2.141 -0.358
N 0.889 -2.686 -2.428
H 0.625 -0.205 -3.694
H -0.698 -2.099 0.496
H -3.397 -0.094 -0.303
H 1.839 -2.851 -2.749
H -3.120 -2.244 -1.350
O 1.267 0.761 2.802
H 1.169 3.976 0.394
C -0.463 0.479 0.746
H -0.845 -3.085 -0.920
C 0.872 -1.327 -1.850
H 2.858 -1.670 -1.076
H 1.974 -0.414 -0.227
O 0.132 -2.676 -3.654
C 1.845 3.987 1.236
H 3.020 2.320 3.880
H -1.165 -1.007 -2.304
H -4.360 -1.244 0.570
C -2.652 -0.545 1.675
C -1.151 -2.129 -0.498
H 1.577 -2.120 0.051
H -0.009 1.063 -1.245
H -1.390 0.911 2.605
H 1.531 0.670 -2.450
N 3.580 4.207 3.270
C 1.950 2.923 2.111
H -2.261 1.521 1.201
N 2.579 5.095 1.385
H 0.119 -0.360 1.118
H -1.696 0.783 -0.978
C 2.859 3.091 3.139
C -3.328 -0.958 0.360
C -1.712 0.660 1.593
H -3.422 -0.282 2.400
H -2.118 -1.397 2.104
H -0.483 -3.400 -3.523

Structure: CC(C)(NO)[C@H]1CCCCC[C@H](OC(=O)c2cnnnc2)C1